A relaxed molecule: calculated positions (Å); atoms in the order of the SMILES, hydrogens last

# CC(=O)O[C@H]1O[C@H]1S(C)(=O)=O

19
CC(=O)O[C@H]1O[C@H]1S(C)(=O)=O
C -2.062 -1.019 -1.569
C -1.051 0.075 -1.661
O -0.402 0.383 -2.618
O -0.922 0.717 -0.454
C 0.152 1.603 -0.414
O 0.473 2.000 0.887
C 1.397 1.151 0.194
S 1.560 -0.528 0.817
C 0.458 -0.577 2.190
O 2.903 -0.632 1.300
O 1.087 -1.432 -0.188
H -1.599 -1.848 -1.035
H -2.338 -1.338 -2.567
H -2.934 -0.691 -1.010
H 0.137 2.371 -1.173
H 2.360 1.578 -0.057
H -0.556 -0.409 1.844
H 0.758 0.172 2.915
H 0.577 -1.579 2.597